# Bond dissociation enthalpies (calculated, gas phase, 298.15 K, machine-learned potential, ±0.6 kcal/mol)

## C=CC=C(C(=O)Cc1ccccc1)C1CO1

bond	radicals formed	bond dissociation enthalpy (kcal/mol)
C-C	C=CC=C([C]=O)C1CO1 + benzyl radical, [CH2]c1ccccc1	70.4
C-H	C=CC=C(C(=O)[CH]c1ccccc1)C1CO1 + hydrogen atom, [H]	84.9
C-H	C=CC=C([C]1CO1)C(=O)Cc1ccccc1 + hydrogen atom, [H]	86.3
C-C	C=CC=[C]C1CO1 + O=[C]Cc1ccccc1	95.1
C-C	[CH2]C(=O)C(=CC=C)C1CO1 + phenyl radical, [c]1ccccc1	97.6
C-H	C=[C]C=C(C(=O)Cc1ccccc1)C1CO1 + hydrogen atom, [H]	98.6
C-H	C=C[C]=C(C(=O)Cc1ccccc1)C1CO1 + hydrogen atom, [H]	100.0
C-H	C=CC=C(C(=O)Cc1ccccc1)C1[CH]O1 + hydrogen atom, [H]	104.4
C-C	C=CC=[C]C(=O)Cc1ccccc1 + [CH]1CO1	106.4
C-H	[CH]=CC=C(C(=O)Cc1ccccc1)C1CO1 + hydrogen atom, [H]	111.8
C-H	C=CC=C(C(=O)Cc1c[c]ccc1)C1CO1 + hydrogen atom, [H]	112.5
C-H	C=CC=C(C(=O)Cc1[c]cccc1)C1CO1 + hydrogen atom, [H]	112.6
C-H	C=CC=C(C(=O)Cc1cc[c]cc1)C1CO1 + hydrogen atom, [H]	112.9
C-C	vinyl radical, [CH]=C + [CH]=C(C(=O)Cc1ccccc1)C1CO1	115.6

## C=CC=C(C(=O)Cl)P(C)C

bond	radicals formed	bond dissociation enthalpy (kcal/mol)
C-P	C=CC=C([P]C)C(=O)Cl + methyl radical, [CH3]	71.6
C-Cl	C=CC=C([C]=O)P(C)C + chlorine atom, [Cl]	81.2
C-P	C=CC=[C]C(=O)Cl + C[P]C	85.3
C-C	C=CC=[C]P(C)C + O=[C]Cl	89.7
C-H	C=[C]C=C(C(=O)Cl)P(C)C + hydrogen atom, [H]	98.0
C-H	[CH2]P(C)C(=CC=C)C(=O)Cl + hydrogen atom, [H]	98.2
C-H	C=C[C]=C(C(=O)Cl)P(C)C + hydrogen atom, [H]	100.9
C-H	[CH]=CC=C(C(=O)Cl)P(C)C + hydrogen atom, [H]	112.6
C-C	vinyl radical, [CH]=C + [CH]=C(C(=O)Cl)P(C)C	115.9

## C=CC=C(C(=O)Cl)c1cccs1

bond	radicals formed	bond dissociation enthalpy (kcal/mol)
C-Cl	C=CC=C([C]=O)c1cccs1 + chlorine atom, [Cl]	80.5
C-C	C=CC=[C]c1cccs1 + O=[C]Cl	87.0
C-H	C=[C]C=C(C(=O)Cl)c1cccs1 + hydrogen atom, [H]	94.8
C-H	C=C[C]=C(C(=O)Cl)c1cccs1 + hydrogen atom, [H]	101.2
C-H	[CH]=CC=C(C(=O)Cl)c1cccs1 + hydrogen atom, [H]	111.5
C-H	C=CC=C(C(=O)Cl)c1c[c]cs1 + hydrogen atom, [H]	115.6
C-H	C=CC=C(C(=O)Cl)c1[c]ccs1 + hydrogen atom, [H]	116.0
C-C	vinyl radical, [CH]=C + [CH]=C(C(=O)Cl)c1cccs1	116.6
C-H	C=CC=C(C(=O)Cl)c1cc[c]s1 + hydrogen atom, [H]	117.5
C-C	C=CC=[C]C(=O)Cl + [c]1cccs1	119.7

## C=CC=C(C(=O)F)c1ccc(C(F)(F)F)cc1

bond	radicals formed	bond dissociation enthalpy (kcal/mol)
C-H	C=[C]C=C(C(=O)F)c1ccc(C(F)(F)F)cc1 + hydrogen atom, [H]	96.4
C-C	C=CC=[C]c1ccc(C(F)(F)F)cc1 + O=[C]F	99.6
C-H	C=C[C]=C(C(=O)F)c1ccc(C(F)(F)F)cc1 + hydrogen atom, [H]	103.1
C-C	C=CC=C(C(=O)F)c1cc[c]cc1 + F[C](F)F	110.3
C-H	[CH]=CC=C(C(=O)F)c1ccc(C(F)(F)F)cc1 + hydrogen atom, [H]	112.1
C-H	C=CC=C(C(=O)F)c1[c]cc(C(F)(F)F)cc1 + hydrogen atom, [H]	113.4
C-H	C=CC=C(C(=O)F)c1c[c]c(C(F)(F)F)cc1 + hydrogen atom, [H]	114.3
C-C	C=CC=[C]C(=O)F + FC(F)(F)c1cc[c]cc1	117.1
C-F	C=CC=C(C(=O)F)c1ccc([C](F)F)cc1 + fluorine atom, [F]	118.2
C-C	vinyl radical, [CH]=C + [CH]=C(C(=O)F)c1ccc(C(F)(F)F)cc1	118.4
C-F	C=CC=C([C]=O)c1ccc(C(F)(F)F)cc1 + fluorine atom, [F]	119.5

## C=CC=C(C(=O)N(C)C)c1ccc(F)cc1

bond	radicals formed	bond dissociation enthalpy (kcal/mol)
C-N	C=CC=C(C(=O)[N]C)c1ccc(F)cc1 + methyl radical, [CH3]	88.0
C-N	C=CC=C([C]=O)c1ccc(F)cc1 + C[N]C	89.4
C-C	C=CC=[C]c1ccc(F)cc1 + CN(C)[C]=O	90.2
C-H	[CH2]N(C)C(=O)C(=CC=C)c1ccc(F)cc1 + hydrogen atom, [H]	93.2
C-H	C=[C]C=C(C(=O)N(C)C)c1ccc(F)cc1 + hydrogen atom, [H]	96.9
C-H	C=C[C]=C(C(=O)N(C)C)c1ccc(F)cc1 + hydrogen atom, [H]	102.7
C-H	[CH]=CC=C(C(=O)N(C)C)c1ccc(F)cc1 + hydrogen atom, [H]	111.9
C-H	C=CC=C(C(=O)N(C)C)c1[c]cc(F)cc1 + hydrogen atom, [H]	112.4
C-C	C=CC=[C]C(=O)N(C)C + Fc1cc[c]cc1	113.5
C-H	C=CC=C(C(=O)N(C)C)c1c[c]c(F)cc1 + hydrogen atom, [H]	115.0
C-C	vinyl radical, [CH]=C + [CH]=C(C(=O)N(C)C)c1ccc(F)cc1	117.2
C-F	C=CC=C(C(=O)N(C)C)c1cc[c]cc1 + fluorine atom, [F]	126.6

## C=CC=C(C(=O)OC(C)=O)c1ccc(F)cc1

bond	radicals formed	bond dissociation enthalpy (kcal/mol)
C-O	C=CC=C([C]=O)c1ccc(F)cc1 + CC([O])=O	87.6
C-O	C=CC=C(C([O])=O)c1ccc(F)cc1 + acetyl radical, C[C]=O	88.6
C-C	C=CC=C(C(=O)O[C]=O)c1ccc(F)cc1 + methyl radical, [CH3]	90.8
C-C	C=CC=[C]c1ccc(F)cc1 + CC(=O)O[C]=O	94.0
C-H	C=[C]C=C(C(=O)OC(C)=O)c1ccc(F)cc1 + hydrogen atom, [H]	95.7
C-H	[CH2]C(=O)OC(=O)C(=CC=C)c1ccc(F)cc1 + hydrogen atom, [H]	97.7
C-H	C=C[C]=C(C(=O)OC(C)=O)c1ccc(F)cc1 + hydrogen atom, [H]	102.1
C-H	[CH]=CC=C(C(=O)OC(C)=O)c1ccc(F)cc1 + hydrogen atom, [H]	112.1
C-H	C=CC=C(C(=O)OC(C)=O)c1[c]cc(F)cc1 + hydrogen atom, [H]	113.1
C-H	C=CC=C(C(=O)OC(C)=O)c1c[c]c(F)cc1 + hydrogen atom, [H]	115.3
C-C	C=CC=[C]C(=O)OC(C)=O + Fc1cc[c]cc1	117.4
C-C	vinyl radical, [CH]=C + [CH]=C(C(=O)OC(C)=O)c1ccc(F)cc1	118.2
C-F	C=CC=C(C(=O)OC(C)=O)c1cc[c]cc1 + fluorine atom, [F]	126.6